**Acidities, calculated (gas phase, 298.15 K, from a machine-learned potential, ±0.02 eV)**

COC(CC(F)(F)F)C(=O)O

ion formed,atom,deprotonation enthalpy (eV)
COC(CC(F)(F)F)C(=O)[O-],O,14.387
CO[C-](CC(F)(F)F)C(=O)O,C,15.507

COC(CC=O)C(=O)O

ion formed,atom,deprotonation enthalpy (eV)
COC(CC=O)C(=O)[O-],O,14.510
COC([CH-]C=O)C(=O)O,C,15.023
CO[C-](CC=O)C(=O)O,C,15.600